Distorted molecules: calculated positions (Å), relaxed positions (Å), forces (eV/Å, ±0.009) and work on the way back, half of force times distance (eV); atoms in the order of the SMILES, hydrogens last

## O=CC(C=O)/C=C/CC(=O)O

Positions:
O1 -1.352 3.235 0.112
C2 -2.069 2.292 0.621
C3 -1.567 0.932 0.694
C4 -2.608 0.116 0.157
O5 -3.490 0.618 -0.577
C6 -0.295 0.689 -0.137
C7 0.585 -0.156 0.382
C8 1.946 -0.460 -0.446
C9 2.222 -1.957 -0.585
O10 1.519 -2.896 0.097
O11 3.289 -2.142 -1.246
H12 -2.887 2.543 1.074
H13 -1.442 0.517 1.620
H14 -2.561 -1.043 0.134
H15 -0.186 1.128 -1.037
H16 0.569 -0.665 1.438
H17 2.925 0.094 0.260
H18 2.047 0.092 -1.356
H19 3.483 -3.085 -1.307

Relaxed positions:
O1 -1.340 3.250 0.119
C2 -1.981 2.372 0.639
C3 -1.552 0.919 0.651
C4 -2.650 0.054 0.051
O5 -3.633 0.498 -0.487
C6 -0.269 0.667 -0.080
C7 0.692 -0.130 0.383
C8 1.953 -0.422 -0.362
C9 2.206 -1.901 -0.487
O10 1.546 -2.772 0.013
O11 3.300 -2.148 -1.235
H12 -2.934 2.586 1.147
H13 -1.447 0.604 1.696
H14 -2.468 -1.032 0.116
H15 -0.167 1.152 -1.043
H16 0.581 -0.609 1.349
H17 2.821 0.003 0.149
H18 1.940 0.016 -1.359
H19 3.404 -3.108 -1.259

Forces:
O1 -2.591 -3.294 1.481
C2 7.819 3.901 -3.360
C3 1.369 0.164 -2.268
C4 -3.576 -2.280 -4.524
O5 1.337 -0.901 1.742
C6 -1.231 -1.685 4.292
C7 3.278 -1.411 -0.097
C8 0.392 1.104 4.254
C9 -5.177 -2.246 5.622
O10 3.823 4.701 -4.052
O11 1.881 -1.112 -1.598
H12 -5.178 1.306 2.497
H13 0.844 -0.260 2.932
H14 0.192 1.625 0.723
H15 0.198 1.394 -2.800
H16 -0.310 1.118 -2.304
H17 -2.730 -2.009 -1.918
H18 -0.329 0.072 -0.707
H19 -0.011 -0.189 0.086

Work:
O1 -0.035
C2 0.470
C3 0.058
C4 0.386
O5 0.037
C6 0.125
C7 0.157
C8 0.201
C9 0.254
O10 0.513
O11 0.005
H12 0.241
H13 0.098
H14 0.011
H15 0.027
H16 0.132
H17 0.340
H18 0.016
H19 0.005

Sum of the work: 3.040 eV. Energy above the relaxed shape: 3.193 eV

## CS(=O)(=O)CCC1CCC1

Positions:
C1 -1.301 1.414 -3.334
S2 -0.880 1.862 -1.685
O3 0.293 2.628 -1.698
O4 -2.131 2.411 -1.072
C5 -0.620 0.345 -0.918
C6 -0.273 0.577 0.485
C7 0.019 -0.773 1.192
C8 1.328 -1.558 0.777
C9 1.559 -1.945 2.233
C10 0.632 -0.779 2.663
H11 -2.177 0.763 -3.311
H12 -1.583 2.354 -3.881
H13 -0.419 1.035 -3.784
H14 0.225 -0.074 -1.539
H15 -1.494 -0.239 -1.039
H16 -1.022 1.042 1.054
H17 0.603 1.223 0.625
H18 -0.797 -1.426 1.160
H19 1.206 -2.378 0.078
H20 2.070 -0.849 0.498
H21 1.077 -2.954 2.506
H22 2.501 -1.976 2.606
H23 -0.040 -0.822 3.407
H24 1.223 0.137 2.838

Relaxed positions:
C1 -1.315 1.454 -3.366
S2 -0.911 1.894 -1.704
O3 0.311 2.645 -1.729
O4 -2.084 2.459 -1.101
C5 -0.586 0.332 -0.925
C6 -0.238 0.542 0.543
C7 0.061 -0.776 1.224
C8 1.322 -1.567 0.804
C9 1.512 -1.955 2.286
C10 0.618 -0.753 2.664
H11 -2.195 0.817 -3.365
H12 -1.530 2.391 -3.875
H13 -0.463 0.962 -3.828
H14 0.239 -0.130 -1.467
H15 -1.485 -0.275 -1.039
H16 -1.067 1.048 1.042
H17 0.634 1.195 0.612
H18 -0.813 -1.430 1.179
H19 1.213 -2.367 0.073
H20 2.106 -0.884 0.472
H21 1.017 -2.898 2.511
H22 2.525 -1.981 2.681
H23 -0.084 -0.868 3.486
H24 1.216 0.144 2.826

Forces:
C1 -1.001 1.502 -0.279
S2 -5.624 1.239 0.686
O3 1.958 1.091 0.028
O4 2.567 -0.855 -1.190
C5 1.864 -0.276 -1.630
C6 1.975 -1.578 2.134
C7 2.781 1.015 0.439
C8 -1.295 -0.242 0.329
C9 -4.056 -1.502 0.184
C10 2.083 1.166 -3.361
H11 0.380 -0.118 -0.104
H12 0.272 -0.778 0.723
H13 0.587 -0.755 -0.566
H14 -0.696 -0.058 0.925
H15 -0.886 -0.625 -0.164
H16 -1.448 0.750 0.332
H17 -0.021 -0.204 -0.396
H18 -1.428 -0.919 -0.092
H19 0.231 0.113 -0.280
H20 0.673 0.470 -0.641
H21 0.565 1.412 -0.558
H22 2.867 0.132 0.982
H23 -2.233 -0.725 2.782
H24 -0.115 -0.256 -0.282

Work:
C1 0.042
S2 0.100
O3 0.026
O4 0.057
C5 0.039
C6 0.124
C7 0.064
C8 0.009
C9 0.108
C10 -0.001
H11 -0.004
H12 -0.005
H13 0.027
H14 0.030
H15 0.007
H16 0.033
H17 0.005
H18 0.012
H19 0.002
H20 0.012
H21 0.021
H22 0.071
H23 0.176
H24 0.001

Sum of the work: 0.958 eV. Energy above the relaxed shape: 0.945 eV